Electron affinities of radicals, calculated (isolated molecules, 298.15 K, ±0.5 kcal/mol)

radical: anion | electron affinity (kcal/mol)
COC1CCC(=O)[C](S)C1: COC1CCC(=O)[C-](S)C1 | 40.6
COC1C[CH]C(=O)C(S)C1: COC1C[CH-]C(=O)C(S)C1 | 48.6
COC1C[CH]C(=O)C(S(C)(=O)=O)C1: COC1C[CH-]C(=O)C(S(C)(=O)=O)C1 | 55.5
[CH2]S(=O)(=O)C1CC(OC)CCC1=O: [CH2-]S(=O)(=O)C1CC(OC)CCC1=O | 60.7
COC1CCC(=O)C([S])C1: COC1CCC(=O)C([S-])C1 | 60.7
COC1CCC(=O)[C](S(C)(=O)=O)C1: COC1CCC(=O)[C-](S(C)(=O)=O)C1 | 68.0